# Bond dissociation enthalpies, computed (isolated molecules, 298.15 K, some bonds left out, ±0.5 kcal/mol)

## C=CC(OCC=CCc1ccccc1)C(C)=O

| bond | radicals formed | bond dissociation enthalpy (kcal/mol) |
| --- | --- | --- |
| C-C | C=C[CH]OCC=CCc1ccccc1 + acetyl radical (C[C]=O) | 64.0 |
| C-O | C=C[CH]C(C)=O + [O]CC=CCc1ccccc1 | 66.5 |
| C-O | C=CC([O])C(C)=O + [CH2]C=CCc1ccccc1 | 70.4 |
| C-H | C=C[C](OCC=CCc1ccccc1)C(C)=O + hydrogen atom ([H]) | 75.9 |
| C-H | C=CC(OCC=C[CH]c1ccccc1)C(C)=O + hydrogen atom ([H]) | 79.1 |
| C-H | C=CC(O[CH]C=CCc1ccccc1)C(C)=O + hydrogen atom ([H]) | 80.9 |
| C-C | C=CC([C]=O)OCC=CCc1ccccc1 + methyl radical ([CH3]) | 84.6 |
| C-C | vinyl radical ([CH]=C) + CC(=O)[CH]OCC=CCc1ccccc1 | 85.3 |
| C-C | [CH2]C=CCOC(C=C)C(C)=O + phenyl radical ([c]1ccccc1) | 88.8 |
| C-C | [CH]=CCOC(C=C)C(C)=O + benzyl radical ([CH2]c1ccccc1) | 90.3 |
| C-H | [CH2]C(=O)C(C=C)OCC=CCc1ccccc1 + hydrogen atom ([H]) | 95.2 |
| C-C | [CH2]OC(C=C)C(C)=O + [CH]=CCc1ccccc1 | 99.0 |
| C-H | C=CC(OCC=[C]Cc1ccccc1)C(C)=O + hydrogen atom ([H]) | 108.2 |
| C-H | C=CC(OC[C]=CCc1ccccc1)C(C)=O + hydrogen atom ([H]) | 108.8 |
| C-H | [CH]=CC(OCC=CCc1ccccc1)C(C)=O + hydrogen atom ([H]) | 111.8 |
| C-H | C=CC(OCC=CCc1[c]cccc1)C(C)=O + hydrogen atom ([H]) | 112.4 |
| C-H | C=CC(OCC=CCc1c[c]ccc1)C(C)=O + hydrogen atom ([H]) | 112.4 |
| C-H | C=CC(OCC=CCc1cc[c]cc1)C(C)=O + hydrogen atom ([H]) | 112.7 |

## CCCCS(C)(=O)=O

| bond | radicals formed | bond dissociation enthalpy (kcal/mol) |
| --- | --- | --- |
| C-S | CCCC[S](=O)=O + methyl radical ([CH3]) | 71.7 |
| C-S | [CH2]CCC + C[S](=O)=O | 72.3 |
| C-C | ethyl radical ([CH2]C) + [CH2]CS(C)(=O)=O | 88.1 |
| C-C | methyl radical ([CH3]) + [CH2]CCS(C)(=O)=O | 90.0 |
| C-C | [CH2]CC + [CH2]S(C)(=O)=O | 92.7 |
| C-H | CC[CH]CS(C)(=O)=O + hydrogen atom ([H]) | 97.4 |
| C-H | C[CH]CCS(C)(=O)=O + hydrogen atom ([H]) | 99.3 |
| C-H | CCC[CH]S(C)(=O)=O + hydrogen atom ([H]) | 100.1 |
| C-H | [CH2]CCCS(C)(=O)=O + hydrogen atom ([H]) | 101.7 |
| C-H | [CH2]S(=O)(=O)CCCC + hydrogen atom ([H]) | 104.5 |

## CN=NCC(=O)OC

| bond | radicals formed | bond dissociation enthalpy (kcal/mol) |
| --- | --- | --- |
| C-N | CN=[N] + [CH2]C(=O)OC | 47.2 |
| C-N | methyl radical ([CH3]) + COC(=O)CN=[N] | 55.1 |
| C-C | [CH2]N=NC + CO[C]=O | 78.7 |
| C-H | CN=N[CH]C(=O)OC + hydrogen atom ([H]) | 86.3 |
| C-H | [CH2]N=NCC(=O)OC + hydrogen atom ([H]) | 88.5 |
| C-O | CN=NCC([O])=O + methyl radical ([CH3]) | 88.6 |
| C-O | CN=NC[C]=O + methoxy radical (C[O]) | 99.6 |
| C-H | [CH2]OC(=O)CN=NC + hydrogen atom ([H]) | 99.7 |

## C=CCc1cccc(OP(=O)(O)O)c1

| bond | radicals formed | bond dissociation enthalpy (kcal/mol) |
| --- | --- | --- |
| C-H | C=C[CH]c1cccc(OP(=O)(O)O)c1 + hydrogen atom ([H]) | 80.9 |
| C-C | vinyl radical ([CH]=C) + [CH2]c1cccc(OP(=O)(O)O)c1 | 88.4 |
| C-C | allyl radical ([CH2]C=C) + O=P(O)(O)Oc1c[c]ccc1 | 88.5 |
| O-P | C=CCc1cccc([O])c1 + O=[P](O)O | 91.1 |
| C-O | C=CCc1c[c]ccc1 + [O]P(=O)(O)O | 106.5 |
| C-H | C=[C]Cc1cccc(OP(=O)(O)O)c1 + hydrogen atom ([H]) | 107.9 |
| C-H | [CH]=CCc1cccc(OP(=O)(O)O)c1 + hydrogen atom ([H]) | 111.7 |
| C-H | C=CCc1c[c]cc(OP(=O)(O)O)c1 + hydrogen atom ([H]) | 112.8 |
| C-H | C=CCc1[c]ccc(OP(=O)(O)O)c1 + hydrogen atom ([H]) | 113.5 |
| C-H | C=CCc1[c]c(OP(=O)(O)O)ccc1 + hydrogen atom ([H]) | 114.4 |
| C-H | C=CCc1cc[c]c(OP(=O)(O)O)c1 + hydrogen atom ([H]) | 115.1 |
| O-H | C=CCc1cccc(OP([O])(=O)O)c1 + hydrogen atom ([H]) | 115.4 |
| O-P | C=CCc1cccc(O[P](=O)O)c1 + hydroxyl radical ([OH]) | 123.3 |

## C=Cc1ccc(CO)o1

| bond | radicals formed | bond dissociation enthalpy (kcal/mol) |
| --- | --- | --- |
| C-O | [CH2]c1ccc(C=C)o1 + hydroxyl radical ([OH]) | 75.2 |
| C-H | C=Cc1ccc([CH]O)o1 + hydrogen atom ([H]) | 78.6 |
| C-H | C=[C]c1ccc(CO)o1 + hydrogen atom ([H]) | 104.3 |
| O-H | C=Cc1ccc(C[O])o1 + hydrogen atom ([H]) | 106.1 |
| C-C | C=Cc1cc[c]o1 + [CH2]O | 107.9 |
| C-H | [CH]=Cc1ccc(CO)o1 + hydrogen atom ([H]) | 112.7 |
| C-H | C=Cc1[c]cc(CO)o1 + hydrogen atom ([H]) | 119.9 |
| C-H | C=Cc1c[c]c(CO)o1 + hydrogen atom ([H]) | 120.0 |
| C-C | vinyl radical ([CH]=C) + OCc1cc[c]o1 | 126.2 |

## ClC1CCCC(C2CC2)O1

| bond | radicals formed | bond dissociation enthalpy (kcal/mol) |
| --- | --- | --- |
| C-Cl | chlorine atom ([Cl]) + [CH]1CCCC(C2CC2)O1 | 85.5 |
| C-H | ClC1CCC[C](C2CC2)O1 + hydrogen atom ([H]) | 95.2 |
| C-H | Cl[C]1CCCC(C2CC2)O1 + hydrogen atom ([H]) | 96.8 |
| C-C | ClC1CCC[CH]O1 + [CH]1CC1 | 99.1 |
| C-H | ClC1CC[CH]C(C2CC2)O1 + hydrogen atom ([H]) | 100.5 |
| C-H | ClC1C[CH]CC(C2CC2)O1 + hydrogen atom ([H]) | 101.9 |
| C-H | ClC1CCCC([C]2CC2)O1 + hydrogen atom ([H]) | 107.9 |
| C-H | ClC1CCCC(C2[CH]C2)O1 + hydrogen atom ([H]) | 109.7 |

## Sc1nc(Cc2ccccc2)c[nH]1

| bond | radicals formed | bond dissociation enthalpy (kcal/mol) |
| --- | --- | --- |
| S-H | [S]c1nc(Cc2ccccc2)c[nH]1 + hydrogen atom ([H]) | 74.1 |
| C-H | Sc1nc([CH]c2ccccc2)c[nH]1 + hydrogen atom ([H]) | 80.5 |
| N-H | SC1=NC(Cc2ccccc2)=C[N]1 + hydrogen atom ([H]) | 84.9 |
| C-S | sulfanyl radical ([SH]) + [c]1nc(Cc2ccccc2)c[nH]1 | 90.6 |
| C-C | [CH2]c1c[nH]c(S)n1 + phenyl radical ([c]1ccccc1) | 91.1 |
| C-C | Sc1n[c]c[nH]1 + benzyl radical ([CH2]c1ccccc1) | 97.2 |
| C-H | Sc1nc(Cc2[c]cccc2)c[nH]1 + hydrogen atom ([H]) | 112.0 |
| C-H | Sc1nc(Cc2c[c]ccc2)c[nH]1 + hydrogen atom ([H]) | 112.3 |
| C-H | Sc1nc(Cc2cc[c]cc2)c[nH]1 + hydrogen atom ([H]) | 112.7 |
| C-H | Sc1nc(Cc2ccccc2)[c][nH]1 + hydrogen atom ([H]) | 120.1 |